A relaxed molecule: computed positions (pm); atoms in no particular order

14
C5H5F2NO
H 13.0 -113.1 152.0
H -267.1 -21.1 -92.3
C -68.0 -12.0 -17.5
C -9.0 76.1 -104.1
O 248.4 -11.4 128.3
C 143.2 13.5 47.2
H 322.5 42.0 99.3
C -205.8 -62.8 -12.8
F -209.5 -199.1 -22.6
C 126.5 93.0 -63.4
H -57.4 123.7 -187.5
H 201.4 155.1 -109.2
F -265.1 -34.1 107.1
N 26.8 -50.0 75.2

Bonds of each atom but hydrogen, with their lengths:
C3: C4 136.9, C8 146.9, N14 137.9
C4: C3 136.9, C10 142.5, H11 107.5
O5: C6 135.1, H7 95.8
C6: O5 135.1, C10 137.2, N14 135.5
C8: H2 108.7, C3 146.9, F9 136.7, F13 136.8
F9: C8 136.7
C10: C4 142.5, C6 137.2, H12 107.5
F13: C8 136.8
N14: H1 100.4, C3 137.9, C6 135.5

Aromatic bonds: C3:C4, C3:N14, C4:C10, C6:C10, C6:N14

SMILES: Oc1ccc(C(F)F)[nH]1

Atoms in the order of the SMILES: O5, C6, C10, C4, C3, C8, F9, F13, N14